# Computed bond dissociation enthalpy by substituent (isolated molecules, 298.15 K, ±2 kJ/mol)

substituent,molecule,product,bond dissociation enthalpy (kJ/mol)
vinyl,C=CC(C)CCCc1ccccc1,C=C[CH]C + [CH2]CCc1ccccc1,308.8
phenyl,CC(CCCc1ccccc1)c1ccccc1,C[CH]c1ccccc1 + [CH2]CCc1ccccc1,323.0
carboxy,CC(CCCc1ccccc1)C(=O)O,C[CH]C(=O)O + [CH2]CCc1ccccc1,343.9
mercapto,CC(S)CCCc1ccccc1,C[CH]S + [CH2]CCc1ccccc1,349.5
methylsulfonyl,CC(CCCc1ccccc1)S(C)(=O)=O,C[CH]S(C)(=O)=O + [CH2]CCc1ccccc1,376.7